Calculated positions (Å), displacements from the relaxed shape (Å), forces (eV/Å, ±0.009) and work on the way back, half of force times distance (eV), a distorted molecule. Atoms in the order of the SMILES, hydrogens last

COC(=O)CN(C)/C=C\C(C)C

atom x y z dx dy dz Fx Fy Fz work
C1 3.00 1.53 1.14 0.02 -0.03 0.02 0.57 1.75 -1.73 0.04
O2 2.25 1.15 -0.06 0.02 -0.04 -0.02 1.45 2.81 0.59 0.05
C3 1.75 -0.03 -0.04 0.01 0.03 -0.02 -0.41 -2.77 2.24 0.07
O4 1.88 -0.80 0.90 -0.02 0.02 0.01 -0.17 0.43 -0.79 0.00
C5 0.98 -0.35 -1.26 0.01 0.00 0.04 -0.03 0.54 -1.88 0.04
N6 0.22 -1.55 -1.23 0.01 0.01 0.04 -0.76 -0.44 0.01 0.01
C7 0.98 -2.77 -1.38 -0.01 0.01 0.00 1.58 0.33 1.81 0.01
C8 -0.99 -1.63 -0.53 -0.03 0.02 0.00 1.31 -1.03 -0.70 0.03
C9 -1.67 -0.71 0.13 0.01 0.02 -0.01 -1.27 -0.10 0.88 0.01
C10 -1.47 0.75 0.45 0.00 0.02 0.03 -0.21 0.03 -1.29 0.02
C11 -1.92 1.06 1.86 0.00 0.01 0.02 -0.16 -0.88 -0.36 0.01
C12 -2.25 1.60 -0.60 -0.01 0.01 -0.02 0.30 -0.08 0.91 0.01
H13 3.32 2.61 0.94 0.01 0.03 -0.01 -0.39 -1.66 0.18 0.03
H14 3.86 0.90 1.28 0.02 0.00 0.04 0.18 -0.18 -0.13 0.00
H15 2.40 1.51 2.01 0.05 0.01 0.01 -0.84 -0.20 0.70 0.02
H16 0.32 0.49 -1.54 -0.01 -0.01 -0.02 0.39 -0.28 0.21 0.00
H17 1.73 -0.42 -2.09 0.02 -0.01 0.01 -0.59 0.05 0.55 0.00
H18 1.67 -2.73 -2.21 0.01 -0.03 0.03 0.07 0.30 -0.43 0.01
H19 0.34 -3.59 -1.52 0.02 0.03 0.03 -1.05 -1.05 -0.28 0.03
H20 1.61 -3.00 -0.47 0.02 -0.02 0.02 -0.65 0.31 -0.85 0.02
H21 -1.39 -2.66 -0.57 -0.02 -0.01 -0.01 0.14 0.79 0.05 0.01
H22 -2.62 -1.11 0.54 -0.01 0.01 0.00 0.32 0.29 -0.17 0.00
H23 -0.43 1.01 0.33 -0.01 0.01 -0.02 0.49 0.18 0.14 0.00
H24 -2.97 0.81 1.94 0.01 0.00 -0.02 -0.22 -0.16 0.23 0.00
H25 -1.84 2.10 2.06 -0.05 -0.01 0.00 0.27 0.92 0.31 0.01
H26 -1.34 0.47 2.57 0.02 0.00 0.00 -0.09 0.16 0.08 0.00
H27 -1.92 1.42 -1.61 -0.02 0.01 0.00 0.11 -0.23 -0.23 0.00
H28 -2.13 2.66 -0.39 -0.01 0.00 -0.03 -0.05 0.19 0.07 0.00
H29 -3.30 1.35 -0.53 0.00 -0.01 0.01 -0.27 -0.01 -0.10 0.00

Sum of the work: 0.42 eV. Energy above the relaxed shape: 0.43 eV